Calculated positions (Å) and forces (eV/Å, ±0.009), distorted molecules. Atoms in the order of the SMILES, hydrogens last

## C=C[C@@H](C[C@H](C=C)C(=O)O)C(=C)C

Energy above the relaxed shape: 2.552 eV

Positions:
C1 2.384 0.127 2.332
C2 1.075 -0.096 2.315
C3 0.113 -0.024 1.289
C4 0.682 0.565 0.008
C5 -0.393 0.822 -1.086
C6 0.297 1.360 -2.457
C7 0.195 0.649 -3.591
C8 -1.421 1.819 -0.738
O9 -1.214 2.777 0.012
O10 -2.527 1.441 -1.181
C11 -0.509 -1.338 0.999
C12 -1.792 -1.558 1.367
C13 0.246 -2.501 0.401
H14 2.904 0.473 1.453
H15 3.084 -0.055 3.096
H16 0.725 -0.548 3.225
H17 -0.645 0.667 1.631
H18 1.515 -0.058 -0.333
H19 1.140 1.599 0.247
H20 -0.897 -0.204 -1.287
H21 0.782 2.180 -2.220
H22 -0.349 -0.198 -3.644
H23 0.735 1.099 -4.412
H24 -3.267 2.219 -0.920
H25 -2.403 -0.765 1.867
H26 -2.220 -2.434 1.156
H27 1.285 -2.558 0.938
H28 -0.256 -3.361 0.366
H29 0.566 -2.207 -0.719

Forces:
C1 0.253 0.528 -2.001
C2 2.404 -1.252 3.222
C3 -0.807 1.078 -2.734
C4 0.460 2.643 -0.278
C5 1.874 -2.409 -2.122
C6 -3.732 -5.841 1.555
C7 2.317 4.217 1.006
C8 3.737 1.413 3.716
O9 -0.528 -0.661 -1.307
O10 -7.205 2.468 -0.781
C11 -1.974 -1.542 0.744
C12 1.637 4.128 0.837
C13 5.029 5.276 -1.550
H14 -0.110 0.261 -0.367
H15 0.058 -0.317 1.380
H16 -0.498 -0.013 0.482
H17 -0.609 0.069 0.091
H18 -0.325 0.058 -0.380
H19 -0.593 -1.537 -0.223
H20 0.618 1.822 0.037
H21 2.591 4.046 0.132
H22 -1.545 -2.557 -0.363
H23 -0.200 -0.540 -0.530
H24 2.792 -2.883 -0.904
H25 0.635 -0.808 -0.577
H26 -1.756 -3.279 -0.588
H27 -1.903 -0.336 -0.865
H28 -1.916 -3.307 0.157
H29 -0.704 -0.722 2.212

## C[C@@H]1CC[C@H](C#N)C1

Energy above the relaxed shape: 1.521 eV

Positions:
C1 -0.187 2.367 0.072
C2 0.256 0.867 -0.335
C3 -0.800 0.040 -0.886
C4 -0.190 -1.249 -0.976
C5 0.636 -1.459 0.364
C6 -0.089 -2.275 1.412
N7 -0.681 -2.949 2.047
C8 0.749 0.064 0.874
H9 -0.483 2.863 -0.832
H10 0.605 2.820 0.517
H11 -1.038 2.223 0.777
H12 1.092 0.978 -0.982
H13 -1.095 0.396 -2.007
H14 -1.673 0.078 -0.379
H15 0.554 -1.423 -1.804
H16 -0.889 -2.124 -0.952
H17 1.592 -1.860 0.182
H18 1.687 0.245 1.248
H19 -0.008 0.252 1.652

Forces:
C1 -2.078 -4.129 -0.937
C2 0.929 3.445 2.380
C3 0.292 2.058 -5.907
C4 1.202 -5.438 0.705
C5 -1.921 2.028 1.434
C6 5.004 5.227 -6.423
N7 -4.319 -4.788 4.963
C8 -2.903 -1.461 -0.807
H9 -0.297 0.457 -0.230
H10 2.115 1.539 1.354
H11 0.541 0.551 -0.499
H12 0.602 -0.051 -1.068
H13 0.557 -0.592 2.448
H14 -2.656 -0.024 1.997
H15 -0.975 0.541 0.608
H16 0.320 0.813 -0.714
H17 1.020 -0.625 -0.100
H18 2.164 0.793 0.716
H19 0.405 -0.342 0.080

## C=CC[C@@H](CCC)OC(C)=O

Energy above the relaxed shape: 4.093 eV

Positions:
C1 -2.517 -0.786 -2.726
C2 -1.491 0.094 -2.280
C3 -0.201 -0.230 -1.657
C4 0.032 0.182 -0.287
C5 -0.721 -0.444 0.847
C6 -0.504 0.020 2.148
C7 -1.391 -0.623 3.142
O8 1.418 0.022 -0.073
C9 2.273 0.974 -0.424
C10 3.774 0.623 -0.032
O11 2.091 1.995 -1.085
H12 -2.333 -1.780 -2.632
H13 -3.462 -0.403 -3.023
H14 -1.853 1.248 -2.393
H15 -0.008 -1.216 -1.904
H16 0.545 0.233 -2.558
H17 -0.178 1.362 -0.252
H18 -0.478 -1.457 0.692
H19 -1.876 -0.484 0.467
H20 -0.746 1.200 2.101
H21 0.502 -0.085 2.429
H22 -2.451 -0.453 2.914
H23 -1.324 -0.344 4.041
H24 -1.198 -1.662 3.100
H25 3.806 0.444 0.876
H26 4.432 1.411 -0.379
H27 4.064 -0.442 -0.584

Forces:
C1 3.458 4.399 1.727
C2 -5.604 1.297 -1.268
C3 0.647 1.429 -5.315
C4 -0.036 5.252 0.616
C5 -3.339 -1.890 -5.668
C6 -1.166 5.028 2.117
C7 -1.976 -1.806 -5.887
O8 1.047 -0.201 1.119
C9 3.023 1.429 -1.513
C10 -1.775 -1.347 -9.786
O11 -0.980 -1.630 1.262
H12 0.161 -2.865 0.065
H13 -0.402 0.166 -0.450
H14 1.353 -2.660 0.498
H15 0.303 -2.525 0.433
H16 -1.206 -0.423 3.053
H17 0.416 -2.215 -0.054
H18 0.379 -1.861 0.507
H19 2.404 0.569 1.152
H20 0.739 -2.262 0.423
H21 1.489 -0.006 0.387
H22 0.175 -0.223 -0.391
H23 1.207 2.402 6.953
H24 -0.079 -1.304 0.073
H25 0.629 -1.508 8.652
H26 -0.127 -0.042 0.052
H27 -0.741 2.795 1.240

## CN(C)/C=C\C=C\CO

Energy above the relaxed shape: 0.375 eV

Positions:
C1 0.703 -1.528 2.995
N2 0.030 -1.196 1.772
C3 0.561 -1.853 0.635
C4 -0.401 0.106 1.691
C5 -0.554 0.903 0.604
C6 -0.222 0.773 -0.822
C7 -0.467 1.738 -1.673
C8 -0.060 1.639 -3.097
O9 -1.230 1.663 -3.987
H10 0.185 -1.087 3.855
H11 0.670 -2.655 3.196
H12 1.723 -1.247 3.065
H13 -0.162 -1.820 -0.169
H14 0.753 -2.967 0.894
H15 1.533 -1.483 0.297
H16 -0.705 0.461 2.632
H17 -1.023 1.870 0.874
H18 0.330 -0.108 -1.105
H19 -0.996 2.642 -1.404
H20 0.502 2.453 -3.443
H21 0.483 0.688 -3.246
H22 -1.858 1.027 -3.611

Forces:
C1 -1.272 -2.089 1.458
N2 0.274 -0.013 0.656
C3 0.488 -2.433 -0.102
C4 0.240 -0.454 -1.687
C5 -0.555 0.973 0.309
C6 0.317 -1.034 2.505
C7 -0.105 1.150 -1.617
C8 -1.610 -1.594 -0.488
O9 0.357 -0.367 0.779
H10 0.041 0.070 -0.283
H11 -0.023 1.400 -0.528
H12 1.188 0.505 -0.271
H13 0.006 -0.053 -0.225
H14 -0.485 1.757 -0.362
H15 0.035 0.319 -0.067
H16 -0.356 0.630 0.958
H17 0.309 -0.619 -0.311
H18 -0.005 0.017 -0.414
H19 -0.052 0.017 0.252
H20 0.952 1.053 -0.284
H21 -0.022 0.461 -0.056
H22 0.274 0.306 -0.222